**Bonds broken and formed (computed, isolated molecules, 298.15 K, bond dissociation enthalpies in kcal/mol, ±0.5 kcal/mol)**

CC(=O)CC(O)C(F)F + hydrogen peroxide (OO) -> acetic acid (CC(=O)O) + OCC(O)C(F)F
Broken: C-C in CC(=O)CC(O)C(F)F 86.0, O-O in hydrogen peroxide (OO) 50.1
Formed: C-O in acetic acid (CC(=O)O) 109.3, C-O in OCC(O)C(F)F 96.1
ΔH = 136.1 - 205.4 = -69.3 kcal/mol

CC(=C=O)C(F)(F)F + hydrogen fluoride (F) -> fluoromethane (CF) + O=C=CC(F)(F)F
Broken: C-C in CC(=C=O)C(F)(F)F 98.4, F-H in hydrogen fluoride (F) 136.3
Formed: C-F in fluoromethane (CF) 110.3, C-H in O=C=CC(F)(F)F 109.3
ΔH = 234.7 - 219.6 = 15.1 kcal/mol